Conformers (computed, isolated molecules, atoms numbered as in the SMILES, hydrogens last, machine-learned potential, ±0.4 kJ/mol)

**C/C(=C/C(C)(C)C)[S@@](C)=O**

{"conformer": "1", "shape": "C2-C3-C4-C5 -55°; C1-C2-S8-C9 -77°", "delta_e_kj_per_mol": 0.00}
{"conformer": "2", "shape": "C2-C3-C4-C5 169°; C1-C2-S8-C9 86°", "delta_e_kj_per_mol": 10.84}
{"conformer": "3", "shape": "C2-C3-C4-C5 -154°; C1-C2-S8-C9 11°", "delta_e_kj_per_mol": 16.76}

**C/C(=C\C(C)(C)C)[S@@](C)=O**

{"conformer": "1", "shape": "C2-C3-C4-C5 74°; C1-C2-S8-C9 69°", "delta_e_kj_per_mol": 0.00}
{"conformer": "2", "shape": "C2-C3-C4-C5 46°; C1-C2-S8-C9 -70°", "delta_e_kj_per_mol": 1.97}

**CC(C)[C@@H](CN(C)C)C(=O)O**

{"conformer": "1", "shape": "C1-C2-C4-C5 72°; C2-C4-C5-N6 -168°; C4-C5-N6-C7 77°; C2-C4-C9-O10 14°; C4-C9-O11-H28 5°; hydrogen bond O11-H···N6 1.75 Å", "delta_e_kj_per_mol": 0.00}
{"conformer": "2", "shape": "C1-C2-C4-C5 -66°; C2-C4-C5-N6 -165°; C4-C5-N6-C7 78°; C2-C4-C9-O10 11°; C4-C9-O11-H28 7°; hydrogen bond O11-H···N6 1.76 Å", "delta_e_kj_per_mol": 3.50}
{"conformer": "3", "shape": "C1-C2-C4-C5 163°; C2-C4-C5-N6 -170°; C4-C5-N6-C7 80°; C2-C4-C9-O10 4°; C4-C9-O11-H28 11°; hydrogen bond O11-H···N6 1.74 Å", "delta_e_kj_per_mol": 6.70}
{"conformer": "4", "shape": "C1-C2-C4-C5 179°; C2-C4-C5-N6 -173°; C4-C5-N6-C7 -161°; C2-C4-C9-O10 -75°; C4-C9-O11-H28 -180°", "delta_e_kj_per_mol": 9.52}
{"conformer": "5", "shape": "C1-C2-C4-C5 -53°; C2-C4-C5-N6 -149°; C4-C5-N6-C7 -66°; C2-C4-C9-O10 -94°; C4-C9-O11-H28 -176°", "delta_e_kj_per_mol": 13.67}

**CC(=O)N[C@@H]1O[C@@H]1CN**

{"conformer": "1", "shape": "C1-C2-N4-C5 173°; C2-N4-C5-O6 -115°; O6-C7-C8-N9 -35°; C7-C8-N9-H18 59°; hydrogen bond N4-H···N9 2.07 Å", "delta_e_kj_per_mol": 0.00}
{"conformer": "2", "shape": "C1-C2-N4-C5 -179°; C2-N4-C5-O6 136°; O6-C7-C8-N9 -172°; C7-C8-N9-H18 71°; hydrogen bond N9-H···O3 2.19 Å", "delta_e_kj_per_mol": 12.31}
{"conformer": "3", "shape": "C1-C2-N4-C5 -175°; C2-N4-C5-O6 -102°; O6-C7-C8-N9 -130°; C7-C8-N9-H18 -177°; hydrogen bond N4-H···N9 2.21 Å", "delta_e_kj_per_mol": 14.83}
{"conformer": "4", "shape": "C1-C2-N4-C5 174°; C2-N4-C5-O6 -129°; O6-C7-C8-N9 68°; C7-C8-N9-H18 63°", "delta_e_kj_per_mol": 17.69}
{"conformer": "5", "shape": "C1-C2-N4-C5 -1°; C2-N4-C5-O6 -80°; O6-C7-C8-N9 -134°; C7-C8-N9-H18 -64°; hydrogen bond N4-H···N9 2.30 Å", "delta_e_kj_per_mol": 17.83}

**CCOC(=O)N(C(=O)[C@@]1(F)CCCO1)[C@H](N)c1ccc(SC)cn1**

{"conformer": "1", "shape": "C1-C2-O3-C4 80°; C2-O3-C4-O5 5°; O3-C4-N6-C7 13°; C4-N6-C7-O8 18°; N6-C7-C9-F10 38°; hydrogen bond N16-H···O5 2.28 Å", "delta_e_kj_per_mol": 0.00}
{"conformer": "2", "shape": "C1-C2-O3-C4 79°; C2-O3-C4-O5 -6°; O3-C4-N6-C7 7°; C4-N6-C7-O8 -142°; N6-C7-C9-F10 133°; hydrogen bond N16-H···O8 2.21 Å", "delta_e_kj_per_mol": 0.34}
{"conformer": "3", "shape": "C1-C2-O3-C4 177°; C2-O3-C4-O5 2°; O3-C4-N6-C7 -169°; C4-N6-C7-O8 -143°; N6-C7-C9-F10 136°; hydrogen bond N16-H···O8 2.22 Å", "delta_e_kj_per_mol": 5.73}
{"conformer": "4", "shape": "C1-C2-O3-C4 -177°; C2-O3-C4-O5 -13°; O3-C4-N6-C7 -25°; C4-N6-C7-O8 150°; N6-C7-C9-F10 -12°", "delta_e_kj_per_mol": 11.80}
{"conformer": "5", "shape": "C1-C2-O3-C4 85°; C2-O3-C4-O5 -5°; O3-C4-N6-C7 -50°; C4-N6-C7-O8 -10°; N6-C7-C9-F10 -32°; hydrogen bond N16-H···O5 2.30 Å", "delta_e_kj_per_mol": 15.57}

**Nc1cc(CCO)cc(C(F)(F)F)c1**

{"conformer": "1", "shape": "H15-N1-C2-C3 26°; C3-C4-C5-C6 92°; C4-C5-C6-O7 -63°; C5-C6-O7-H22 62°; C8-C9-C10-F11 -150°", "delta_e_kj_per_mol": 0.00}
{"conformer": "2", "shape": "H15-N1-C2-C3 27°; C3-C4-C5-C6 -78°; C4-C5-C6-O7 69°; C5-C6-O7-H22 -175°; C8-C9-C10-F11 92°", "delta_e_kj_per_mol": 4.69}
{"conformer": "3", "shape": "H15-N1-C2-C3 26°; C3-C4-C5-C6 88°; C4-C5-C6-O7 180°; C5-C6-O7-H22 180°; C8-C9-C10-F11 -153°", "delta_e_kj_per_mol": 4.94}
{"conformer": "4", "shape": "H15-N1-C2-C3 -25°; C3-C4-C5-C6 -85°; C4-C5-C6-O7 178°; C5-C6-O7-H22 67°; C8-C9-C10-F11 -153°", "delta_e_kj_per_mol": 5.44}
{"conformer": "5", "shape": "H15-N1-C2-C3 27°; C3-C4-C5-C6 -103°; C4-C5-C6-O7 -70°; C5-C6-O7-H22 172°; C8-C9-C10-F11 -39°", "delta_e_kj_per_mol": 7.28}